Computed conformers (isolated molecules, atoms numbered as in the SMILES, hydrogens last, ±0.4 kJ/mol):

**Br[C@@H]1SCC[C@@H]2CCSC[C@H]21**

conformer	shape	ΔE (kJ/mol)
1	differs in other angles	0.00
2	differs in other angles	3.25
3	differs in other angles	9.65
4	differs in other angles	18.43
5	differs in other angles	24.30

**Br[C@@H]1SCC[C@H]2CCSC[C@@H]21**

conformer	shape	ΔE (kJ/mol)
1	Br1 on C2 axial; C7 on C6 equatorial; C10 on C11 equatorial; C5 on C6 equatorial; C2 on C11 equatorial	0.00
2	differs in other angles	28.16

**N=C(C[C@@H]1CO1)OCc1ccc([N+](=O)[O-])cc1**

conformer	shape	ΔE (kJ/mol)
1	N1-C2-C3-C4 -32°; C2-C3-C4-C5 141°; N1-C2-O7-C8 -2°; C2-O7-C8-C9 176°; O7-C8-C9-C10 94°; hydrogen bond N1-H···O6 2.30 Å	0.00
2	N1-C2-C3-C4 -97°; C2-C3-C4-C5 -89°; N1-C2-O7-C8 5°; C2-O7-C8-C9 81°; O7-C8-C9-C10 70°	0.10
3	N1-C2-C3-C4 61°; C2-C3-C4-C5 18°; N1-C2-O7-C8 1°; C2-O7-C8-C9 -180°; O7-C8-C9-C10 129°	1.68
4	N1-C2-C3-C4 -109°; C2-C3-C4-C5 146°; N1-C2-O7-C8 2°; C2-O7-C8-C9 -179°; O7-C8-C9-C10 -99°	1.87
5	N1-C2-C3-C4 45°; C2-C3-C4-C5 23°; N1-C2-O7-C8 1°; C2-O7-C8-C9 177°; O7-C8-C9-C10 -85°; hydrogen bond N1-H···O6 2.20 Å	2.11

**CC(=O)[C@@H]1CC[C@@H]([N+](=O)[O-])C1**

conformer	shape	ΔE (kJ/mol)
1	C1-C2-C4-C5 -86°; C6-C7-N8-O9 56°	0.00
2	C1-C2-C4-C5 -87°; C6-C7-N8-O9 -115°	0.21
3	C1-C2-C4-C5 -89°; C6-C7-N8-O9 64°	3.28
4	C1-C2-C4-C5 -149°; C6-C7-N8-O9 -99°	4.58
5	C1-C2-C4-C5 -78°; C6-C7-N8-O9 61°	5.54